Bonds broken and formed (calculated, isolated molecules, 298.15 K, bond dissociation enthalpies in kcal/mol, machine-learned potential, ±0.5 kcal/mol)

O=Cc1ccc(C=O)o1 + hydrogen ([H][H]) -> formaldehyde (C=O) + 2-formylfuran (O=Cc1ccco1): ΔH 1.1 kcal/mol
  broken: C-C in O=Cc1ccc(C=O)o1 104.9, H-H in hydrogen ([H][H]) 104.1
  formed: C-H in formaldehyde (C=O) 88.1, C-H in 2-formylfuran (O=Cc1ccco1) 119.8

O=Cc1ccc(Cl)o1 + hydrogen sulfide (S) -> O=Cc1ccc(S)o1 + hydrogen chloride (Cl): ΔH -5.6 kcal/mol
  broken: C-Cl in O=Cc1ccc(Cl)o1 100.8, S-H in hydrogen sulfide (S) 90.9
  formed: C-S in O=Cc1ccc(S)o1 94.3, Cl-H in hydrogen chloride (Cl) 103.0

OCc1ccc(Cc2ccccc2)o1 + methane (C) -> methanol (CO) + Cc1ccc(Cc2ccccc2)o1: ΔH 3.8 kcal/mol
  broken: O-C in OCc1ccc(Cc2ccccc2)o1 77.1, C-H in methane (C) 104.7
  formed: O-C in methanol (CO) 91.8, C-H in Cc1ccc(Cc2ccccc2)o1 86.2

OCc1ccc(S)o1 + methane (C) -> COCc1ccc(S)o1 + hydrogen ([H][H]): ΔH 22.5 kcal/mol
  broken: O-H in OCc1ccc(S)o1 106.2, C-H in methane (C) 104.7
  formed: O-C in COCc1ccc(S)o1 84.3, H-H in hydrogen ([H][H]) 104.1

Oc1ccc(S)o1 + hydrogen ([H][H]) -> 2-mercaptofuran (Sc1ccco1) + water (O): ΔH -16.9 kcal/mol
  broken: C-O in Oc1ccc(S)o1 117.0, H-H in hydrogen ([H][H]) 104.1
  formed: C-H in 2-mercaptofuran (Sc1ccco1) 119.4, O-H in water (O) 118.6